Isomers, computed (gas phase, 298.15 K):

C9H17BO3S2 (±0.011 eV)

isomer	ΔH relative to the lowest isomer listed (eV)
CO[C@H]1[C@@H]2CSCS[C@@H]2CC[C@H]1B(O)O	0.000
CO[C@H]1[C@H]2CSCS[C@@H]2CC[C@@H]1B(O)O	0.040
CO[C@H]1[C@@H]2CSCS[C@H]2CC[C@H]1B(O)O	0.069
CO[C@H]1[C@H]2CSCS[C@H]2CC[C@H]1B(O)O	0.130

C8H12OS (±0.009 eV)

isomer	ΔH relative to the lowest isomer listed (eV)
C#C[C@H]1CC[C@H]([S@@](C)=O)C1	0.000
C#C[C@H]1CC[C@H]([S@](C)=O)C1	0.006
C#C[C@H]1CC[C@@H]([S@](C)=O)C1	0.028
C#C[C@H]1CC[C@@H]([S@@](C)=O)C1	0.042

C6H9F3O (±0.02 eV)

isomer	ΔH relative to the lowest isomer listed (eV)
OCCC/C=C/C(F)(F)F	0.000
FC(F)(F)CCC[C@H]1CO1	0.320

C13H13NO (±0.011 eV)

isomer	ΔH relative to the lowest isomer listed (eV)
CC#C/C=C/c1cccc(NC(C)=O)c1	0.000
CC#C/C=C\c1cccc(NC(C)=O)c1	0.019

C6H8N2O2 (±0.009 eV)

isomer	ΔH relative to the lowest isomer listed (eV)
N#C[C@]1(/C=N/O)CCOC1	0.000
N#C[C@]1(/C=N\O)CCOC1	0.052

C11H16BrN3O2 (±0.012 eV)

isomer	ΔH relative to the lowest isomer listed (eV)
CN[C@H]1CCC[C@H](OC(=O)c2ncc(Br)[nH]2)C1	0.000
CN[C@H]1CCC[C@@H](OC(=O)c2ncc(Br)[nH]2)C1	0.015

C9H13N (±0.02 eV)

isomer	ΔH relative to the lowest isomer listed (eV)
Cc1ccnc(C(C)C)c1	0.000
CCc1cccc(CC)n1	0.015
Cc1ccc(C(C)C)nc1	0.036
Cc1cccnc1C(C)C	0.073
CCc1ccnc(CC)c1	0.075
CCc1ccc(CC)nc1	0.108
CC(C)(C)c1ccncc1	0.167
N#C[C@H]1CC[C@@H]2CCC[C@@H]21	0.196
CCc1ccccc1NC	0.288
C=C(C(C)C)n1cccc1	1.012
C#C[C@]12CCCC[C@H]1CN2	2.761
C#C[C@H]1CC[C@@H]2CC[C@@H]2N1	2.852

C17H24N2O (±0.013 eV)

isomer	ΔH relative to the lowest isomer listed (eV)
CC(=O)NCc1cnc2c(c1)[C@H]1CCCCC[C@@H]1CC2	0.000
CC(=O)NCc1cnc2c(c1)[C@H]1CCCCC[C@H]1CC2	0.041